Computed bond lengths and angles (gas phase, atoms numbered as in the SMILES, hydrogens last)

NC[C@@H]1CC[C@@H](C2CCC2)CC1:

bond: length (Å)
- N1-C2: 1.459
- C2-C3: 1.528
- C3-C4: 1.526
- C4-C5: 1.525
- C5-C6: 1.527
- C6-C7: 1.522
- C7-C8: 1.551
- C8-C9: 1.544
- C9-C10: 1.544
- C6-C11: 1.527
- C11-C12: 1.525
- C12-C3: 1.525
- C10-C7: 1.551

angle: value (degrees)
- N1-C2-C3: 116.8
- C2-C3-C4: 110.5
- C2-C3-C12: 112.4
- C4-C3-C12: 109.8
- C3-C4-C5: 112.0
- C4-C5-C6: 111.9
- C5-C6-C7: 111.4
- C5-C6-C11: 109.2
- C7-C6-C11: 111.5
- C6-C7-C8: 114.4
- C6-C7-C10: 114.3
- C8-C7-C10: 88.2
- C7-C8-C9: 89.1
- C8-C9-C10: 88.7

C1C[C@H]2CNN[C@@H]2CN1:

bond: length (Å)
- C1-C2: 1.529
- C2-C3: 1.515
- C3-C4: 1.518
- C4-N5: 1.474
- N5-N6: 1.469
- N6-C7: 1.468
- C7-C8: 1.514
- C8-N9: 1.463
- N9-C1: 1.461
- C7-C3: 1.516

angle: value (degrees)
- C2-C1-N9: 110.5
- C1-C2-C3: 107.5
- C2-C3-C4: 122.9
- C2-C3-C7: 110.0
- C4-C3-C7: 99.5
- C3-C4-N5: 103.1
- C4-N5-N6: 106.6
- N5-N6-C7: 107.0
- N6-C7-C8: 116.7
- N6-C7-C3: 103.2
- C8-C7-C3: 109.9
- C7-C8-N9: 106.0
- C8-N9-C1: 113.3

O=C(N[C@H](Br)CO)c1ccccc1:

bond: length (Å)
- O1=C2: 1.215
- C2-N3: 1.376
- N3-C4: 1.406
- C4-Br5: 2.005
- C4-C6: 1.514
- C6-O7: 1.412
- C2-C8: 1.492
- C8:C9: 1.394
- C9:C10: 1.388
- C10:C11: 1.392
- C11:C12: 1.390
- C12:C13: 1.390
- C13:C8: 1.395

angle: value (degrees)
- O1-C2-N3: 121.4
- O1-C2-C8: 122.6
- N3-C2-C8: 116.0
- C2-N3-C4: 120.6
- N3-C4-Br5: 111.3
- N3-C4-C6: 110.9
- Br5-C4-C6: 106.9
- C4-C6-O7: 111.3
- C2-C8-C9: 117.1
- C2-C8-C13: 123.2
- C9-C8-C13: 119.7
- C8-C9-C10: 120.1
- C9-C10-C11: 120.1
- C10-C11-C12: 120.0

C/C(=C/N(C)C)[C@]1(Cl)N[C@@H]1F:

bond: length (Å)
- C1-C2: 1.498
- C2=C3: 1.341
- C3-N4: 1.409
- N4-C5: 1.454
- N4-C6: 1.462
- C2-C7: 1.482
- C7-Cl8: 1.779
- C7-N9: 1.454
- N9-C10: 1.432
- C10-F11: 1.360
- C10-C7: 1.475

angle: value (degrees)
- C1-C2-C3: 121.7
- C1-C2-C7: 115.9
- C3-C2-C7: 122.3
- C2-C3-N4: 126.1
- C3-N4-C5: 112.2
- C3-N4-C6: 114.5
- C5-N4-C6: 111.1
- C2-C7-Cl8: 113.8
- C2-C7-N9: 121.8
- C2-C7-C10: 119.5
- Cl8-C7-N9: 114.5
- Cl8-C7-C10: 117.9
- N9-C7-C10: 58.5
- C7-N9-C10: 61.5

C/C(=C\N(C)C)[C@]1(Cl)N[C@H]1F:

bond: length (Å)
- C1-C2: 1.498
- C2=C3: 1.341
- C3-N4: 1.403
- N4-C5: 1.452
- N4-C6: 1.458
- C2-C7: 1.484
- C7-Cl8: 1.767
- C7-N9: 1.455
- N9-C10: 1.436
- C10-F11: 1.349
- C10-C7: 1.475

angle: value (degrees)
- C1-C2-C3: 124.1
- C1-C2-C7: 116.3
- C3-C2-C7: 119.6
- C2-C3-N4: 125.0
- C3-N4-C5: 112.7
- C3-N4-C6: 114.7
- C5-N4-C6: 111.1
- C2-C7-Cl8: 112.9
- C2-C7-N9: 122.9
- C2-C7-C10: 120.9
- Cl8-C7-N9: 114.0
- Cl8-C7-C10: 117.3
- N9-C7-C10: 58.7
- C7-N9-C10: 61.4

C/C(=C\N(C)C)[C@]1(Cl)N[C@@H]1F:

bond: length (Å)
- C1-C2: 1.498
- C2=C3: 1.342
- C3-N4: 1.397
- N4-C5: 1.456
- N4-C6: 1.452
- C2-C7: 1.477
- C7-Cl8: 1.785
- C7-N9: 1.454
- N9-C10: 1.438
- C10-F11: 1.352
- C10-C7: 1.474

angle: value (degrees)
- C1-C2-C3: 125.4
- C1-C2-C7: 116.1
- C3-C2-C7: 118.4
- C2-C3-N4: 125.8
- C3-N4-C5: 116.1
- C3-N4-C6: 113.0
- C5-N4-C6: 111.3
- C2-C7-Cl8: 113.6
- C2-C7-N9: 119.6
- C2-C7-C10: 124.4
- Cl8-C7-N9: 116.0
- Cl8-C7-C10: 113.8
- N9-C7-C10: 58.8
- C7-N9-C10: 61.3